Conformers of Cc1cccc([C@H](N)S(C)(=O)=O)c1C(=O)N[C@@H]1CCCN1, calculated (isolated molecules, atoms numbered as in the SMILES, hydrogens last, ±0.4 kJ/mol)

| conformer | shape | energy above the lowest (kJ/mol) |
| --- | --- | --- |
| 1 | C5-C6-C7-N8 -153°; C6-C7-N8-H29 56°; C6-C7-S9-C10 -175°; C6-C13-C14-O15 -106°; C13-C14-N16-C17 -171°; hydrogen bond N8-H···N21 2.18 Å; hydrogen bond N16-H···O11 2.01 Å | 0.00 |
| 2 | C5-C6-C7-N8 76°; C6-C7-N8-H29 -57°; C6-C7-S9-C10 -58°; C6-C13-C14-O15 -116°; C13-C14-N16-C17 -161° | 4.14 |
| 3 | C5-C6-C7-N8 54°; C6-C7-N8-H29 -62°; C6-C7-S9-C10 -51°; C6-C13-C14-O15 -79°; C13-C14-N16-C17 -1° | 13.82 |
| 4 | C5-C6-C7-N8 53°; C6-C7-N8-H29 -62°; C6-C7-S9-C10 -50°; C6-C13-C14-O15 -93°; C13-C14-N16-C17 177° | 18.48 |
| 5 | C5-C6-C7-N8 46°; C6-C7-N8-H29 -51°; C6-C7-S9-C10 62°; C6-C13-C14-O15 106°; C13-C14-N16-C17 177°; hydrogen bond N16-H···O11 2.04 Å | 19.54 |